Isomers of C14H26O2 (calculated, isolated molecules, 298.15 K, machine-learned potential, ±0.011 eV)

{"isomer": "CC(=O)[C@]1(C(C)C)CCC[C@@H](C(C)(C)C)O1", "enthalpy_above_the_lowest_of_these_ev": 0.000}
{"isomer": "CC(=O)[C@]1(C(C)C)CCC[C@H](C(C)(C)C)O1", "enthalpy_above_the_lowest_of_these_ev": 0.062}